Calculated geometry (isolated molecules, Å, at the energy minimum)

27
C9H15ClOS
H 1.249 0.310 -3.504
H 1.405 0.387 3.086
S 1.054 -0.891 2.896
H 2.632 0.652 -1.510
Cl 1.189 1.665 0.661
C -1.734 0.995 -0.365
C -1.317 0.252 2.011
H 1.294 -1.845 -0.370
C -0.553 0.160 -0.804
C -0.113 -0.561 1.545
H 2.491 -0.851 0.450
C 2.138 -0.312 -1.628
C 0.533 0.025 0.280
H -0.971 1.235 2.337
H -2.458 1.022 -1.179
H 2.860 -1.006 -2.061
C -2.351 0.404 0.898
H -1.397 2.017 -0.188
C 1.675 -0.822 -0.269
H -3.175 1.028 1.242
H -0.898 -0.873 -0.985
H 0.517 -1.138 -2.787
C 0.956 -0.156 -2.565
H -1.754 -0.240 2.879
O -0.041 0.684 -2.005
H -0.456 -1.564 1.266
H -2.775 -0.578 0.667

Structure: S[C@H]1CCC[C@H]2OCCC[C@]12Cl